**Bond lengths and angles, calculated (gas phase, atoms numbered as in the SMILES, hydrogens last)**

N#Cc1ccc(/C=C\[C@@H](O)C(F)F)cc1:

bond,length (Å)
N1#C2,1.158
C2-C3,1.434
C3:C4,1.395
C4:C5,1.387
C5:C6,1.400
C6-C7,1.470
C7=C8,1.339
C8-C9,1.500
C9-O10,1.421
C9-C11,1.516
C11-F12,1.363
C11-F13,1.354
C6:C14,1.400
C14:C15,1.384
C15:C3,1.396

angle,value (degrees)
N1-C2-C3,179.9
C2-C3-C4,120.0
C2-C3-C15,119.9
C4-C3-C15,120.1
C3-C4-C5,120.0
C4-C5-C6,120.5
C5-C6-C7,122.6
C5-C6-C14,118.8
C7-C6-C14,118.6
C6-C7-C8,127.3
C7-C8-C9,125.3
C8-C9-O10,113.7
C8-C9-C11,111.1
O10-C9-C11,108.1

CC(C)Oc1c(B(O)O)cnnc1O:

bond,length (Å)
C1-C2,1.513
C2-C3,1.510
C2-O4,1.457
O4-C5,1.360
C5:C6,1.382
C6-B7,1.575
B7-O8,1.356
B7-O9,1.359
C6:C10,1.407
C10:N11,1.322
N11:N12,1.337
N12:C13,1.314
C13-O14,1.351
C13:C5,1.411

angle,value (degrees)
C1-C2-C3,112.7
C1-C2-O4,110.4
C3-C2-O4,104.5
C2-O4-C5,120.2
O4-C5-C6,119.5
O4-C5-C13,124.0
C6-C5-C13,116.4
C5-C6-B7,123.3
C5-C6-C10,116.2
B7-C6-C10,120.5
C6-B7-O8,122.8
C6-B7-O9,117.1
O8-B7-O9,120.1
C6-C10-N11,125.1

C1O[C@@H]1CSSC[C@@H]1CO1:

bond,length (Å)
C1-O2,1.433
O2-C3,1.429
C3-C4,1.498
C4-S5,1.816
S5-S6,2.035
S6-C7,1.816
C7-C8,1.498
C8-C9,1.459
C9-O10,1.432
C3-C1,1.459
O10-C8,1.429

angle,value (degrees)
O2-C1-C3,59.2
C1-O2-C3,61.3
O2-C3-C4,115.5
O2-C3-C1,59.5
C4-C3-C1,120.8
C3-C4-S5,113.2
C4-S5-S6,103.1
S5-S6-C7,104.1
S6-C7-C8,112.5
C7-C8-C9,120.7
C7-C8-O10,115.2
C9-C8-O10,59.5
C8-C9-O10,59.2
C9-O10-C8,61.3

C=Cc1coc(Cl)n1:

bond,length (Å)
C1=C2,1.335
C2-C3,1.451
C3:C4,1.355
C4:O5,1.373
O5:C6,1.346
C6-Cl7,1.689
C6:N8,1.283
N8:C3,1.400

angle,value (degrees)
C1-C2-C3,123.4
C2-C3-C4,128.8
C2-C3-N8,122.7
C4-C3-N8,108.5
C3-C4-O5,108.4
C4-O5-C6,103.2
O5-C6-Cl7,116.3
O5-C6-N8,116.3
Cl7-C6-N8,127.4
C6-N8-C3,103.6

C#CC[C@@H](/C=C/c1ccco1)OC=C:

bond,length (Å)
C1#C2,1.205
C2-C3,1.459
C3-C4,1.527
C4-C5,1.493
C5=C6,1.338
C6-C7,1.443
C7:C8,1.363
C8:C9,1.429
C9:C10,1.355
C10:O11,1.359
C4-O12,1.429
O12-C13,1.362
C13=C14,1.329
O11:C7,1.363

angle,value (degrees)
C1-C2-C3,178.5
C2-C3-C4,111.9
C3-C4-C5,112.5
C3-C4-O12,104.6
C5-C4-O12,111.0
C4-C5-C6,123.1
C5-C6-C7,124.9
C6-C7-C8,131.9
C6-C7-O11,118.3
C8-C7-O11,109.9
C7-C8-C9,106.5
C8-C9-C10,105.9
C9-C10-O11,110.8
C10-O11-C7,106.9

C#CC[C@@H](/C=C\c1ccco1)OC=C:

bond,length (Å)
C1#C2,1.205
C2-C3,1.459
C3-C4,1.530
C4-C5,1.498
C5=C6,1.340
C6-C7,1.443
C7:C8,1.365
C8:C9,1.427
C9:C10,1.355
C10:O11,1.359
C4-O12,1.428
O12-C13,1.357
C13=C14,1.333
O11:C7,1.365

angle,value (degrees)
C1-C2-C3,178.9
C2-C3-C4,112.2
C3-C4-C5,111.3
C3-C4-O12,104.4
C5-C4-O12,109.9
C4-C5-C6,128.5
C5-C6-C7,129.6
C6-C7-C8,130.0
C6-C7-O11,120.5
C8-C7-O11,109.6
C7-C8-C9,106.7
C8-C9-C10,105.9
C9-C10-O11,110.7
C10-O11-C7,107.1